**Computed deprotonation enthalpies (isolated molecules, 298.15 K, ±0.02 eV)**

NC(=O)COC(=O)CCl

ion formed,atom,deprotonation enthalpy (eV)
NC(=O)COC(=O)[CH-]Cl,C,15.084
[NH-]C(=O)COC(=O)CCl,N,15.180
NC(=O)[CH-]OC(=O)CCl,C,15.682

CC(=O)NCNC(=O)CC1CC1

ion formed,atom,deprotonation enthalpy (eV)
CC(=O)NC[N-]C(=O)CC1CC1,N,15.186
CC(=O)[N-]CNC(=O)CC1CC1,N,15.236
CC(=O)NCNC(=O)[CH-]C1CC1,C,15.835
[CH2-]C(=O)NCNC(=O)CC1CC1,C,15.882